# Conformers (computed, isolated molecules, atoms numbered as in the SMILES, hydrogens last, from a machine-learned potential, ±0.004 eV)

## C=C(C)/C=C/CO

conformer	shape	ΔE (eV)
1	C1-C2-C4-C5 -179°; C4-C5-C6-O7 120°; C5-C6-O7-H17 -55°	0.000
2	C1-C2-C4-C5 180°; C4-C5-C6-O7 0°; C5-C6-O7-H17 179°	0.045
3	C1-C2-C4-C5 179°; C4-C5-C6-O7 -126°; C5-C6-O7-H17 -172°	0.054
4	C1-C2-C4-C5 -179°; C4-C5-C6-O7 -114°; C5-C6-O7-H17 -62°	0.065
5	C1-C2-C4-C5 39°; C4-C5-C6-O7 121°; C5-C6-O7-H17 -55°	0.136

## OB(O)CCO[C@@H]1CN[C@H](Oc2nnc[nH]2)NC1

conformer	shape	ΔE (eV)
1	H19-O1-B2-O3 -179°; O1-B2-O3-H20 -177°; O1-B2-C4-C5 -152°; B2-C4-C5-O6 -57°; C4-C5-O6-C7 177°; O6 on C7 equatorial; O11 on C10 axial; hydrogen bond O3-H···O6 1.91 Å; hydrogen bond N17-H···N13 2.21 Å	0.000
2	H19-O1-B2-O3 0°; O1-B2-O3-H20 1°; O1-B2-C4-C5 -142°; B2-C4-C5-O6 60°; C4-C5-O6-C7 -167°; O6 on C7 equatorial; O11 on C10 axial; hydrogen bond N16-H···N17 2.18 Å	0.313
3	H19-O1-B2-O3 -1°; O1-B2-O3-H20 4°; O1-B2-C4-C5 -111°; B2-C4-C5-O6 48°; C4-C5-O6-C7 67°; hydrogen bond N17-H···N13 2.27 Å	0.415